Calculated isomers of C17H18O (isolated molecules, 298.15 K, ±0.3 kcal/mol)

isomer                                   ΔH relative to the lowest isomer listed (kcal/mol)
C1=C[C@@H](c2ccco2)[C@@H](Cc2ccccc2)CC1  0.2
C1=C[C@@H](c2ccco2)[C@H](Cc2ccccc2)CC1   0.0